**Calculated geometry (gas phase, Å, at the energy minimum)**

18
C5H11NO
O 0.1037 1.3209 1.7116
H 2.5267 1.9977 1.6794
H -1.2559 -0.8693 0.9346
H 0.7882 0.1249 -1.0826
C 0.8898 0.8594 0.9108
C -0.9880 -0.5466 -0.0785
H 2.4995 1.8323 -0.0910
N -1.7392 0.6379 -0.4927
C 2.3227 1.3210 0.8558
C -1.2734 -1.6794 -1.0475
H -1.6944 1.3309 0.2438
H -0.9927 -1.3881 -2.0595
H -0.7187 -2.5761 -0.7734
C 0.4920 -0.2075 -0.0835
H -2.7154 0.3995 -0.6121
H 2.9994 0.4677 0.8931
H -2.3349 -1.9287 -1.0479
H 1.0906 -1.0965 0.1396

Structure: CC(=O)C[C@H](C)N

27
C8H17NO
C 2.4593 0.7987 -0.6866
C -3.0621 -1.4244 1.6494
H 0.1795 2.4190 -0.6183
H 0.7252 2.0549 -2.2626
H -0.7936 1.3897 -1.6761
C 0.9156 -0.6986 -1.9043
N 0.6128 0.9365 1.5260
C -1.5907 -1.0976 1.6565
H 1.4390 -1.5897 -1.5530
H -0.1110 -0.9768 -2.1410
C -1.0611 -0.3974 0.4236
H -3.6395 -0.5006 1.6025
C 0.9863 0.4249 -0.8702
H -1.2981 -1.0383 -0.4282
C 0.4240 -0.0724 0.4807
O -0.8840 -1.3810 2.6009
H -1.6406 0.5202 0.2920
H 1.3864 -0.3773 -2.8339
C 0.2251 1.6459 -1.3835
H 2.9148 1.0051 -1.6555
H -3.3231 -1.9744 2.5479
H 3.0158 -0.0171 -0.2205
H 0.9562 -1.0045 0.7181
H -3.3158 -2.0083 0.7649
H 1.5977 1.1317 1.6440
H 0.3056 0.5370 2.4043
H 2.5766 1.6945 -0.0773

Structure: CC(=O)C[C@H](N)C(C)(C)C